# Conformers (computed, isolated molecules, atoms numbered as in the SMILES, hydrogens last, ±0.4 kJ/mol)

## CC(=O)CC[C@H](F)C=O

conformer,shape,relative energy (kJ/mol)
1,C1-C2-C4-C5 -168°; C2-C4-C5-C6 63°; C4-C5-C6-F7 -180°; C5-C6-C8-O9 -73°,0.00
2,C1-C2-C4-C5 177°; C2-C4-C5-C6 -68°; C4-C5-C6-F7 -59°; C5-C6-C8-O9 -42°,0.43
3,C1-C2-C4-C5 -166°; C2-C4-C5-C6 82°; C4-C5-C6-F7 63°; C5-C6-C8-O9 108°,3.00
4,C1-C2-C4-C5 -180°; C2-C4-C5-C6 177°; C4-C5-C6-F7 -62°; C5-C6-C8-O9 -69°,3.18
5,C1-C2-C4-C5 177°; C2-C4-C5-C6 -72°; C4-C5-C6-F7 -63°; C5-C6-C8-O9 116°,4.50

## CC(=O)CC[C@H](O)C=O

conformer,shape,relative energy (kJ/mol)
1,C1-C2-C4-C5 -172°; C2-C4-C5-C6 79°; C4-C5-C6-O7 57°; C5-C6-O7-H18 -132°; C5-C6-C8-O9 125°; hydrogen bond O7-H···O9 2.02 Å,0.00
2,C1-C2-C4-C5 171°; C2-C4-C5-C6 -71°; C4-C5-C6-O7 -59°; C5-C6-O7-H18 -125°; C5-C6-C8-O9 123°; hydrogen bond O7-H···O9 2.04 Å,1.00
3,C1-C2-C4-C5 -174°; C2-C4-C5-C6 -179°; C4-C5-C6-O7 -57°; C5-C6-O7-H18 -126°; C5-C6-C8-O9 124°; hydrogen bond O7-H···O9 2.04 Å,5.19
4,C1-C2-C4-C5 173°; C2-C4-C5-C6 180°; C4-C5-C6-O7 58°; C5-C6-O7-H18 -129°; C5-C6-C8-O9 125°; hydrogen bond O7-H···O9 2.06 Å,6.38

## CC(=O)N[C@H](C=O)CC(C)C

conformer,shape,relative energy (kJ/mol)
1,C1-C2-N4-C5 169°; C2-N4-C5-C6 -136°; N4-C5-C6-O7 -7°; N4-C5-C8-C9 -66°; C5-C8-C9-C10 -68°,0.00
2,C1-C2-N4-C5 174°; C2-N4-C5-C6 -157°; N4-C5-C6-O7 -6°; N4-C5-C8-C9 -174°; C5-C8-C9-C10 179°,5.06
3,C1-C2-N4-C5 174°; C2-N4-C5-C6 -160°; N4-C5-C6-O7 -3°; N4-C5-C8-C9 73°; C5-C8-C9-C10 -62°,6.72
4,C1-C2-N4-C5 176°; C2-N4-C5-C6 -164°; N4-C5-C6-O7 -1°; N4-C5-C8-C9 -137°; C5-C8-C9-C10 -63°,7.63
5,C1-C2-N4-C5 176°; C2-N4-C5-C6 -162°; N4-C5-C6-O7 -2°; N4-C5-C8-C9 -146°; C5-C8-C9-C10 66°,11.36

## CC(=O)N[C@H](C=O)C[C@H]1CO1

conformer,shape,relative energy (kJ/mol)
1,C1-C2-N4-C5 173°; C2-N4-C5-C6 -161°; N4-C5-C6-O7 -1°; N4-C5-C8-C9 -165°; C5-C8-C9-C10 -143°,0.00
2,C1-C2-N4-C5 -179°; C2-N4-C5-C6 -81°; N4-C5-C6-O7 -144°; N4-C5-C8-C9 60°; C5-C8-C9-C10 -139°; hydrogen bond N4-H···O11 2.08 Å,0.02
3,C1-C2-N4-C5 172°; C2-N4-C5-C6 -158°; N4-C5-C6-O7 3°; N4-C5-C8-C9 74°; C5-C8-C9-C10 -19°,3.27
4,C1-C2-N4-C5 -172°; C2-N4-C5-C6 -59°; N4-C5-C6-O7 166°; N4-C5-C8-C9 -61°; C5-C8-C9-C10 -16°; hydrogen bond N4-H···O11 2.07 Å,5.78
5,C1-C2-N4-C5 174°; C2-N4-C5-C6 -159°; N4-C5-C6-O7 -2°; N4-C5-C8-C9 -162°; C5-C8-C9-C10 87°,8.77

## CC(=O)N[C@H](C=O)C[C@@H]1CO1

conformer,shape,relative energy (kJ/mol)
1,C1-C2-N4-C5 173°; C2-N4-C5-C6 -158°; N4-C5-C6-O7 3°; N4-C5-C8-C9 63°; C5-C8-C9-C10 141°,0.00
2,C1-C2-N4-C5 -172°; C2-N4-C5-C6 -61°; N4-C5-C6-O7 170°; N4-C5-C8-C9 -61°; C5-C8-C9-C10 143°; hydrogen bond N4-H···O11 2.12 Å,2.57
3,C1-C2-N4-C5 174°; C2-N4-C5-C6 -160°; N4-C5-C6-O7 -1°; N4-C5-C8-C9 -158°; C5-C8-C9-C10 48°,4.24
4,C1-C2-N4-C5 -177°; C2-N4-C5-C6 -126°; N4-C5-C6-O7 -158°; N4-C5-C8-C9 56°; C5-C8-C9-C10 80°; hydrogen bond N4-H···O11 2.21 Å,5.03
5,C1-C2-N4-C5 170°; C2-N4-C5-C6 -142°; N4-C5-C6-O7 -5°; N4-C5-C8-C9 -65°; C5-C8-C9-C10 -93°,6.43

## CC(=O)N[C@H](C=O)CCO

conformer,shape,relative energy (kJ/mol)
1,C1-C2-N4-C5 171°; C2-N4-C5-C6 -145°; N4-C5-C6-O7 -7°; N4-C5-C8-C9 -82°; C5-C8-C9-O10 70°; hydrogen bond O10-H···O3 1.85 Å,0.00
2,C1-C2-N4-C5 178°; C2-N4-C5-C6 -171°; N4-C5-C6-O7 0°; N4-C5-C8-C9 -131°; C5-C8-C9-O10 53°; hydrogen bond O10-H···O3 1.93 Å,4.37
3,C1-C2-N4-C5 -178°; C2-N4-C5-C6 -139°; N4-C5-C6-O7 -136°; N4-C5-C8-C9 -61°; C5-C8-C9-O10 -58°; hydrogen bond O10-H···O3 1.96 Å,5.55
4,C1-C2-N4-C5 -179°; C2-N4-C5-C6 -84°; N4-C5-C6-O7 -146°; N4-C5-C8-C9 63°; C5-C8-C9-O10 -64°; hydrogen bond N4-H···O10 2.04 Å,8.54
5,C1-C2-N4-C5 179°; C2-N4-C5-C6 -81°; N4-C5-C6-O7 -145°; N4-C5-C8-C9 56°; C5-C8-C9-O10 -68°; hydrogen bond N4-H···O10 2.05 Å,11.40